Distorted molecules, calculated positions (nm) and forces (kJ/mol/nm, ±9). Atoms in the order of the SMILES, hydrogens last

C=C[C@@H](OC/C=C/[C@@H]1CO1)[C@H]1CO1

Energy above the relaxed shape: 355.3 kJ/mol

27
positions, forces
C 0.2495 -0.1491 -0.1698 1429 -647 -1770
C 0.2033 -0.2145 -0.0655 -426 925 -278
C 0.0970 -0.1585 0.0276 368 -3400 428
O 0.0695 -0.0285 -0.0033 -427 356 -1893
C -0.0174 0.0402 0.0855 623 -2817 1814
C -0.0138 0.1864 0.0588 -7002 -5352 226
C -0.1386 0.2276 0.0402 -1920 2997 -664
C -0.1615 0.3715 0.0004 -4006 -1078 1826
C -0.1159 0.4260 -0.1298 -2695 -497 -250
O -0.0575 0.4494 -0.0134 6306 2505 2381
C -0.0289 -0.2642 0.0186 4143 3018 1020
C -0.0360 -0.3763 0.1062 4754 -8313 -774
O -0.0996 -0.2713 0.1388 -4390 4163 2118
H 0.2090 -0.0529 -0.1889 39 751 -551
H 0.3279 -0.1981 -0.2402 -1445 1117 1313
H 0.2501 -0.3081 -0.0553 -143 -1297 1022
H 0.1456 -0.1708 0.1283 -891 270 -201
H 0.0360 0.0153 0.1755 -137 445 1402
H -0.1193 -0.0212 0.1025 1706 1962 -932
H 0.0671 0.2377 0.0532 4767 3093 -445
H -0.2408 0.1783 0.0529 2018 -154 -170
H -0.2395 0.4302 0.0594 249 -1236 -1021
H -0.0779 0.3584 -0.1961 1355 -1532 -1510
H -0.1662 0.5077 -0.1672 -1093 1521 -1076
H -0.0732 -0.2562 -0.0734 -1701 -36 -1794
H 0.0628 -0.4081 0.1684 -2136 840 -1169
H -0.0883 -0.4784 0.0682 655 2397 948

FC(F)C=C=CCC(F)(F)F

Energy above the relaxed shape: 32.2 kJ/mol

16
positions, forces
F -0.1729 -0.0521 -0.3086 412 -109 -1033
C -0.1963 -0.0792 -0.1807 -1545 1383 1236
F -0.3093 -0.1566 -0.1766 -20 74 -112
C -0.0885 -0.1532 -0.1160 1994 103 1240
C -0.0216 -0.1050 -0.0110 -83 51 186
C 0.0415 -0.0575 0.0974 -650 -45 -3543
C 0.1556 0.0374 0.0856 147 460 -212
C 0.1234 0.1788 0.1367 -1158 -2753 645
F 0.2291 0.2518 0.1347 1226 1378 28
F 0.0279 0.2340 0.0624 -82 345 322
F 0.0798 0.1695 0.2674 129 466 -1108
H -0.2200 0.0189 -0.1314 228 -953 -203
H -0.0575 -0.2464 -0.1624 -107 9 80
H -0.0012 -0.0797 0.1883 -605 -454 2034
H 0.2405 0.0007 0.1420 196 71 177
H 0.1865 0.0478 -0.0191 -83 -24 263